## Reaction enthalpies from bond strengths, computed (isolated molecules, 298.15 K, bond dissociation enthalpies in kcal/mol, machine-learned potential, ±0.6 kcal/mol)

Cc1ccc(C2NC(=O)C2CN)cc1 + ClCl → NCCl + Cc1ccc(C2NC(=O)C2Cl)cc1; broken C-C in Cc1ccc(C2NC(=O)C2CN)cc1 85.5, Cl-Cl in ClCl 57.8; formed C-Cl in NCCl 81.9, C-Cl in Cc1ccc(C2NC(=O)C2Cl)cc1 82.6; ΔH 143.3 - 164.5 = -21.2 kcal/mol